Torsional profiles of CC/C(C)=N/C, computed (gas phase, the rest relaxed at each angle, atoms numbered as in the SMILES, hydrogens last, from a machine-learned potential, ±0.004 eV)

C1-C2-C3-C4 angle (degrees): energy (eV)
- 0: 0.159
- 30: 0.105
- 60: 0.023
- 90: 0.045
- 120: 0.097
- 150: 0.046
- 180: 0.000
- 210: 0.046
- 240: 0.097
- 270: 0.045
- 300: 0.023
- 330: 0.105